Vibrations (computed, gas phase, harmonic):

**CP(C)C[C@](C)(C=O)N1C[C@@H](C(F)(F)F)CCN[C@@H]1C(F)(F)F, C13H21F6N2OP**

Vibrational wavenumbers, cm⁻¹: 36, 39, 40, 57, 63, 73, 80, 108, 119, 132, 143, 167, 188, 202, 215, 220, 231, 233, 250, 258, 277, 286, 290, 308, 332, 338, 346, 360, 389, 408, 424, 449, 480, 487, 498, 537, 561, 569, 582, 598, 641, 685, 696, 717, 725, 733, 745, 794, 830, 831, 840, 873, 882, 896, 901, 931, 941, 952, 961, 966, 988, 1008, 1025, 1088, 1106, 1123, 1137, 1152, 1156, 1165, 1195, 1208, 1212, 1226, 1247, 1251, 1275, 1293, 1306, 1308, 1314, 1319, 1335, 1338, 1370, 1375, 1401, 1404, 1407, 1413, 1420, 1439, 1443, 1462, 1466, 1468, 1476, 1480, 1490, 1497, 1507, 1513, 1516, 1525, 1777, 2958, 3005, 3023, 3027, 3032, 3038, 3040, 3050, 3080, 3085, 3096, 3105, 3111, 3113, 3119, 3121, 3125, 3126, 3140, 3152, 3577
Zero-point energy: 9.464 eV
Entropy at 298.15 K (vibrations below 60 cm^-1 counted as 60): 682.7 J/(mol K)
Rotational constants (GHz): 0.300, 0.171, 0.135

**C=C[C@H](N/C=C/Br)c1ccc(F)cc1, C11H11BrFN**

Vibrational wavenumbers, cm⁻¹: 28, 31, 63, 77, 113, 151, 172, 212, 244, 249, 314, 384, 397, 401, 422, 431, 500, 538, 570, 628, 645, 681, 733, 745, 801, 832, 835, 849, 864, 950, 951, 958, 972, 984, 1016, 1033, 1055, 1112, 1166, 1173, 1198, 1227, 1256, 1265, 1294, 1312, 1316, 1319, 1339, 1364, 1448, 1459, 1500, 1550, 1646, 1658, 1681, 1692, 2972, 3145, 3157, 3173, 3191, 3197, 3216, 3216, 3240, 3243, 3594
Zero-point energy: 5.278 eV
Entropy at 298.15 K (vibrations below 60 cm^-1 counted as 60): 497.0 J/(mol K)
Rotational constants (GHz): 0.566, 0.285, 0.209

**C=C[C@H](N/C=C\Br)c1ccc(F)cc1, C11H11BrFN**

Vibrational wavenumbers, cm⁻¹: 23, 34, 55, 66, 101, 122, 181, 191, 246, 329, 371, 389, 420, 424, 438, 487, 536, 561, 596, 633, 643, 670, 696, 734, 756, 801, 832, 845, 866, 918, 955, 959, 978, 985, 1024, 1033, 1079, 1103, 1118, 1160, 1179, 1232, 1257, 1267, 1304, 1320, 1323, 1328, 1342, 1369, 1444, 1451, 1474, 1552, 1644, 1658, 1690, 1697, 3006, 3150, 3164, 3172, 3174, 3183, 3215, 3216, 3244, 3265, 3555
Zero-point energy: 5.284 eV
Entropy at 298.15 K (vibrations below 60 cm^-1 counted as 60): 495.5 J/(mol K)
Rotational constants (GHz): 0.751, 0.262, 0.218

**CC(C)(C)[C@H]1C=C1c1ccc(F)cc1, C13H15F**

Vibrational wavenumbers, cm⁻¹: 31, 42, 59, 112, 148, 225, 239, 250, 276, 285, 290, 344, 364, 390, 395, 414, 429, 466, 511, 528, 590, 648, 657, 698, 747, 762, 829, 830, 856, 886, 921, 946, 953, 957, 963, 979, 1014, 1033, 1038, 1047, 1084, 1109, 1167, 1176, 1239, 1256, 1258, 1267, 1302, 1314, 1320, 1382, 1396, 1402, 1428, 1440, 1485, 1488, 1489, 1507, 1511, 1520, 1543, 1634, 1652, 1796, 3019, 3021, 3026, 3035, 3095, 3097, 3099, 3100, 3102, 3106, 3192, 3194, 3217, 3218, 3276
Zero-point energy: 6.578 eV
Entropy at 298.15 K (vibrations below 60 cm^-1 counted as 60): 482.2 J/(mol K)
Rotational constants (GHz): 1.776, 0.319, 0.293

**CC(=O)O[C@H](CC1CC1)C1CC1, C10H16O2**

Vibrational wavenumbers, cm⁻¹: 40, 48, 64, 66, 78, 96, 128, 199, 223, 295, 301, 336, 382, 431, 506, 533, 604, 655, 779, 784, 804, 835, 839, 855, 882, 932, 936, 964, 972, 990, 1016, 1045, 1050, 1061, 1070, 1075, 1084, 1116, 1137, 1142, 1181, 1202, 1204, 1206, 1226, 1227, 1279, 1282, 1302, 1354, 1379, 1410, 1427, 1454, 1473, 1476, 1481, 1481, 1488, 1519, 1521, 1792, 3029, 3064, 3071, 3086, 3140, 3142, 3143, 3146, 3153, 3160, 3171, 3180, 3227, 3232, 3240, 3249
Zero-point energy: 6.643 eV
Entropy at 298.15 K (vibrations below 60 cm^-1 counted as 60): 483.7 J/(mol K)
Rotational constants (GHz): 1.043, 0.702, 0.488

**C=CO[C@H](/C=C\S)c1ccc(OC)cc1, C12H14O2S**

Vibrational wavenumbers, cm⁻¹: 22, 33, 57, 82, 98, 125, 147, 172, 192, 200, 236, 249, 268, 316, 380, 416, 430, 459, 487, 518, 551, 599, 622, 646, 701, 713, 735, 754, 802, 823, 842, 847, 886, 945, 948, 960, 981, 989, 995, 1028, 1036, 1069, 1083, 1128, 1183, 1195, 1205, 1214, 1233, 1246, 1283, 1307, 1334, 1339, 1356, 1378, 1387, 1446, 1460, 1480, 1507, 1518, 1555, 1632, 1660, 1666, 1679, 2716, 3021, 3026, 3089, 3158, 3170, 3170, 3173, 3193, 3204, 3205, 3208, 3222, 3268
Zero-point energy: 6.302 eV
Entropy at 298.15 K (vibrations below 60 cm^-1 counted as 60): 522.7 J/(mol K)
Rotational constants (GHz): 0.920, 0.283, 0.236